Reaction energies, calculated (isolated molecules, 298.15 K, ±3 kJ/mol)

{"reaction": "CS(=O)(=O)C(Cl)COC(F)(F)F + Br -> CS(=O)(=O)C(Br)COC(F)(F)F + Cl", "type": "reverse of the exchange of bromine for chlorine", "delta_h_kj_per_mol": -9, "gibbs_energy_of_reaction_kj_per_mol": -9}
{"reaction": "O=S(=O)(CCl)C(Br)COC(F)(F)F + Cl -> CS(=O)(=O)C(Br)COC(F)(F)F + ClCl", "type": "reverse of the chlorination of a saturated carbon", "delta_h_kj_per_mol": 90, "gibbs_energy_of_reaction_kj_per_mol": 87}
{"reaction": "CS(=O)(=O)C(Cl)(Br)COC(F)(F)F + Cl -> CS(=O)(=O)C(Br)COC(F)(F)F + ClCl", "type": "reverse of the chlorination of a saturated carbon", "delta_h_kj_per_mol": 94, "gibbs_energy_of_reaction_kj_per_mol": 90}
{"reaction": "CS(=O)(=O)C=COC(F)(F)F + Br -> CS(=O)(=O)C(Br)COC(F)(F)F", "type": "reverse of the loss of hydrogen bromide", "delta_h_kj_per_mol": -58, "gibbs_energy_of_reaction_kj_per_mol": -11}
{"reaction": "O=c1cc(-c2ccc(F)c(Cl)c2)[nH]c(=O)[nH]1 + Cl -> O=c1cc(-c2ccc(F)cc2)[nH]c(=O)[nH]1 + ClCl", "type": "reverse of the chlorination of the aromatic ring", "delta_h_kj_per_mol": 108, "gibbs_energy_of_reaction_kj_per_mol": 105}
{"reaction": "O=c1cc(-c2ccc(F)cc2[N+](=O)[O-])[nH]c(=O)[nH]1 + O -> O=c1cc(-c2ccc(F)cc2)[nH]c(=O)[nH]1 + O[N+](=O)[O-]", "type": "reverse of the nitration of the aromatic ring with nitric acid", "delta_h_kj_per_mol": 94, "gibbs_energy_of_reaction_kj_per_mol": 87}
{"reaction": "O=c1cc(-c2ccc(F)c([N+](=O)[O-])c2)[nH]c(=O)[nH]1 + O -> O=c1cc(-c2ccc(F)cc2)[nH]c(=O)[nH]1 + O[N+](=O)[O-]", "type": "reverse of the nitration of the aromatic ring with nitric acid", "delta_h_kj_per_mol": 89, "gibbs_energy_of_reaction_kj_per_mol": 82}
{"reaction": "O=c1[nH]c(-c2ccc(F)cc2)c(Cl)c(=O)[nH]1 + Cl -> O=c1cc(-c2ccc(F)cc2)[nH]c(=O)[nH]1 + ClCl", "type": "reverse of the chlorination of the aromatic ring", "delta_h_kj_per_mol": 98, "gibbs_energy_of_reaction_kj_per_mol": 96}
{"reaction": "C=CCOCC(Br)CC(=O)OC -> C=CCOCC=CC(=O)OC + Br", "type": "reverse of the addition of hydrogen bromide to the C=C bond", "delta_h_kj_per_mol": 69, "gibbs_energy_of_reaction_kj_per_mol": 23}
{"reaction": "COC(=O)C=CCOCCCCl -> C=CCOCC=CC(=O)OC + Cl", "type": "reverse of the addition of hydrogen chloride to the C=C bond", "delta_h_kj_per_mol": 66, "gibbs_energy_of_reaction_kj_per_mol": 19}
{"reaction": "COC(=O)C=CCOCCCBr -> C=CCOCC=CC(=O)OC + Br", "type": "reverse of the addition of hydrogen bromide to the C=C bond", "delta_h_kj_per_mol": 71, "gibbs_energy_of_reaction_kj_per_mol": 27}
{"reaction": "C=CCOCCCC(=O)OC -> C=CCOCC=CC(=O)OC + [H][H]", "type": "reverse of the hydrogenation of the C=C bond", "delta_h_kj_per_mol": 122, "gibbs_energy_of_reaction_kj_per_mol": 82}
{"reaction": "C=C(C)O + Cc1ccc(C(F)(F)F)cc1 -> C=C(O)Cc1ccc(C(F)(F)F)cc1 + C", "type": "reverse of the exchange of groups with methane", "delta_h_kj_per_mol": -8, "gibbs_energy_of_reaction_kj_per_mol": 4}
{"reaction": "C=CO + CCc1ccc(C(F)(F)F)cc1 -> C=C(O)Cc1ccc(C(F)(F)F)cc1 + C", "type": "reverse of the exchange of groups with methane", "delta_h_kj_per_mol": -31, "gibbs_energy_of_reaction_kj_per_mol": -22}
{"reaction": "C=C(O)Cc1ccc(C(F)(F)F)c(Cl)c1 + Cl -> C=C(O)Cc1ccc(C(F)(F)F)cc1 + ClCl", "type": "reverse of the chlorination of the aromatic ring", "delta_h_kj_per_mol": 109, "gibbs_energy_of_reaction_kj_per_mol": 106}
{"reaction": "CC(O)(O)Cc1ccc(C(F)(F)F)cc1 -> C=C(O)Cc1ccc(C(F)(F)F)cc1 + O", "type": "reverse of the addition of water to the C=C bond", "delta_h_kj_per_mol": 76, "gibbs_energy_of_reaction_kj_per_mol": 27}
{"reaction": "Cc1ccc(CC(N=O)C(C)C)cc1 + FC(F)F -> CC(C)C(Cc1ccc(C(F)(F)F)cc1)N=O + C", "type": "reverse of the exchange of groups with methane", "delta_h_kj_per_mol": -24, "gibbs_energy_of_reaction_kj_per_mol": -13}
{"reaction": "CC(C)C(Cc1ccc(C(F)(F)F)c([N+](=O)[O-])c1)N=O + O -> CC(C)C(Cc1ccc(C(F)(F)F)cc1)N=O + O[N+](=O)[O-]", "type": "reverse of the nitration of the aromatic ring with nitric acid", "delta_h_kj_per_mol": 93, "gibbs_energy_of_reaction_kj_per_mol": 85}
{"reaction": "CC(C)C(Cc1ccc(C(F)(F)F)cc1Cl)N=O + Cl -> CC(C)C(Cc1ccc(C(F)(F)F)cc1)N=O + ClCl", "type": "reverse of the chlorination of the aromatic ring", "delta_h_kj_per_mol": 123, "gibbs_energy_of_reaction_kj_per_mol": 120}
{"reaction": "CC(C)C(Cl)(Cc1ccc(C(F)(F)F)cc1)N=O + Cl -> CC(C)C(Cc1ccc(C(F)(F)F)cc1)N=O + ClCl", "type": "reverse of the chlorination of a saturated carbon", "delta_h_kj_per_mol": 128, "gibbs_energy_of_reaction_kj_per_mol": 122}
{"reaction": "C#Cc1cncc(C(=O)OC)c1[N+](=O)[O-] + O -> C#Cc1cncc(C(=O)OC)c1 + O[N+](=O)[O-]", "type": "reverse of the nitration of the aromatic ring with nitric acid", "delta_h_kj_per_mol": 83, "gibbs_energy_of_reaction_kj_per_mol": 77}
{"reaction": "C#Cc1cc(C(=O)OC)cnc1Cl + Cl -> C#Cc1cncc(C(=O)OC)c1 + ClCl", "type": "reverse of the chlorination of the aromatic ring", "delta_h_kj_per_mol": 123, "gibbs_energy_of_reaction_kj_per_mol": 121}
{"reaction": "C#Cc1cncc(C(=O)OCCl)c1 + Cl -> C#Cc1cncc(C(=O)OC)c1 + ClCl", "type": "reverse of the chlorination of a saturated carbon", "delta_h_kj_per_mol": 110, "gibbs_energy_of_reaction_kj_per_mol": 108}
{"reaction": "C#Cc1cncc(C(=O)O)c1 + CO -> C#Cc1cncc(C(=O)OC)c1 + O", "type": "reverse of the hydrolysis of the C(=O)-O bond", "delta_h_kj_per_mol": -22, "gibbs_energy_of_reaction_kj_per_mol": -17}
{"reaction": "CC#N + N#CCCOC(F)(F)F -> N#CCC(C#N)OC(F)(F)F + C", "type": "reverse of the exchange of groups with methane", "delta_h_kj_per_mol": 28, "gibbs_energy_of_reaction_kj_per_mol": 35}
{"reaction": "N#CCC(OC(F)(F)F)C(N)=O -> N#CCC(C#N)OC(F)(F)F + O", "type": "reverse of the addition of water to the C≡N bond", "delta_h_kj_per_mol": 110, "gibbs_energy_of_reaction_kj_per_mol": 62}
{"reaction": "N#CCC(Cl)(C#N)OC(F)(F)F + Cl -> N#CCC(C#N)OC(F)(F)F + ClCl", "type": "reverse of the chlorination of a saturated carbon", "delta_h_kj_per_mol": 89, "gibbs_energy_of_reaction_kj_per_mol": 84}
{"reaction": "N#CC(Cl)C(C#N)OC(F)(F)F + Cl -> N#CCC(C#N)OC(F)(F)F + ClCl", "type": "reverse of the chlorination of a saturated carbon", "delta_h_kj_per_mol": 85, "gibbs_energy_of_reaction_kj_per_mol": 83}
{"reaction": "C=C(C)c1cc(CC(C)=NC)no1 + O -> C=C(C)c1cc(CC(C)=O)no1 + CN", "type": "reverse of the imine formation with methylamine", "delta_h_kj_per_mol": 5, "gibbs_energy_of_reaction_kj_per_mol": 0}
{"reaction": "C=C(C)c1onc(CC(C)=O)c1Cl + Cl -> C=C(C)c1cc(CC(C)=O)no1 + ClCl", "type": "reverse of the chlorination of the aromatic ring", "delta_h_kj_per_mol": 102, "gibbs_energy_of_reaction_kj_per_mol": 98}
{"reaction": "CC(=O)Cc1cc(C(C)(C)O)on1 -> C=C(C)c1cc(CC(C)=O)no1 + O", "type": "reverse of the addition of water to the C=C bond", "delta_h_kj_per_mol": 39, "gibbs_energy_of_reaction_kj_per_mol": -9}
{"reaction": "CC(=O)Cc1cc(C(C)CO)on1 -> C=C(C)c1cc(CC(C)=O)no1 + O", "type": "reverse of the addition of water to the C=C bond", "delta_h_kj_per_mol": 20, "gibbs_energy_of_reaction_kj_per_mol": -28}
{"reaction": "CC(F)CCCc1ccccc1[N+](=O)[O-] + O -> CC(F)CCCc1ccccc1 + O[N+](=O)[O-]", "type": "reverse of the nitration of the aromatic ring with nitric acid", "delta_h_kj_per_mol": 118, "gibbs_energy_of_reaction_kj_per_mol": 110}
{"reaction": "CC(F)CCCc1ccccc1Cl + Cl -> CC(F)CCCc1ccccc1 + ClCl", "type": "reverse of the chlorination of the aromatic ring", "delta_h_kj_per_mol": 125, "gibbs_energy_of_reaction_kj_per_mol": 122}
{"reaction": "CC(F)(Cl)CCCc1ccccc1 + Cl -> CC(F)CCCc1ccccc1 + ClCl", "type": "reverse of the chlorination of a saturated carbon", "delta_h_kj_per_mol": 136, "gibbs_energy_of_reaction_kj_per_mol": 131}
{"reaction": "CC(F)CCCc1cccc([N+](=O)[O-])c1 + O -> CC(F)CCCc1ccccc1 + O[N+](=O)[O-]", "type": "reverse of the nitration of the aromatic ring with nitric acid", "delta_h_kj_per_mol": 129, "gibbs_energy_of_reaction_kj_per_mol": 121}
{"reaction": "O=C(NC(F)Cl)OCC(F)(F)F + Cl -> O=C(NCF)OCC(F)(F)F + ClCl", "type": "reverse of the chlorination of a saturated carbon", "delta_h_kj_per_mol": 118, "gibbs_energy_of_reaction_kj_per_mol": 115}
{"reaction": "O=C(NCF)OC(Cl)C(F)(F)F + Cl -> O=C(NCF)OCC(F)(F)F + ClCl", "type": "reverse of the chlorination of a saturated carbon", "delta_h_kj_per_mol": 102, "gibbs_energy_of_reaction_kj_per_mol": 98}
{"reaction": "CCOC(=O)NCF + FC(F)F -> O=C(NCF)OCC(F)(F)F + C", "type": "reverse of the exchange of groups with methane", "delta_h_kj_per_mol": -16, "gibbs_energy_of_reaction_kj_per_mol": -8}
{"reaction": "CC(F)(F)F + COC(=O)NCF -> O=C(NCF)OCC(F)(F)F + C", "type": "reverse of the exchange of groups with methane", "delta_h_kj_per_mol": 6, "gibbs_energy_of_reaction_kj_per_mol": 13}